Calculated proton affinities of COC(=O)CNCC=O (gas phase, 298.15 K, machine-learned potential, ±0.02 eV)

ion formed: atom, proton affinity (eV)
- COC(=O)C[NH2+]CC=O: N, 9.577
- COC(=[OH+])CNCC=O: O, 9.285